Electron affinities of radicals, computed (isolated molecules, 298.15 K, machine-learned potential, ±2 kJ/mol)

{"radical": "CCn1nnc(B([O])O)c1B(O)O", "anion": "CCn1nnc(B([O-])O)c1B(O)O", "electron_affinity_kj_per_mol": 355}
{"radical": "CCn1nnc(B(O)O)c1B([O])O", "anion": "CCn1nnc(B(O)O)c1B([O-])O", "electron_affinity_kj_per_mol": 449}
{"radical": "CN(B([O])O)C1CCC1", "anion": "CN(B([O-])O)C1CCC1", "electron_affinity_kj_per_mol": 287}